## Computed reaction enthalpies from bond strengths (isolated molecules, 298.15 K, bond dissociation enthalpies in kJ/mol, machine-learned potential, ±2 kJ/mol)

N#CC1CC(C#N)C(=O)O1 + O -> N#CC1CC(O)OC1=O + C#N: ΔH 9.5 kJ/mol
  broken: C-C in N#CC1CC(C#N)C(=O)O1 466.4, O-H in O 496.4
  formed: C-O in N#CC1CC(O)OC1=O 425.0, C-H in C#N 528.3

CC(=O)NCN(C)C(=O)CC(C)(C)C + O -> CC(=O)NO + CN(C)C(=O)CC(C)(C)C: ΔH 203.9 kJ/mol
  broken: N-C in CC(=O)NCN(C)C(=O)CC(C)(C)C 384.5, O-H in O 496.4
  formed: N-O in CC(=O)NO 294.1, C-H in CN(C)C(=O)CC(C)(C)C 382.9